**Vibrations, computed (gas phase, harmonic)**

**CS(=O)(=O)[N@@]1C[C@H]1[C@@H]1CO1, C5H9NO3S**

Harmonic vibrations (cm^-1): 62, 87, 165, 169, 208, 243, 281, 307, 335, 371, 444, 498, 543, 618, 638, 791, 803, 850, 892, 912, 978, 985, 996, 1004, 1083, 1109, 1129, 1162, 1169, 1175, 1196, 1219, 1291, 1305, 1335, 1366, 1385, 1464, 1470, 1479, 1510, 1536, 3067, 3115, 3134, 3161, 3174, 3184, 3204, 3215, 3239
Zero-point energy: 93.0 kcal/mol
Entropy at 298.15 K (vibrations below 60 cm^-1 counted as 60): 408.7 J/(mol K)
Rotational constants (GHz): 2.264, 0.897, 0.774

**CS(=O)(=O)[N@@]1C[C@H]1[C@H]1CO1, C5H9NO3S**

Harmonic vibrations (cm^-1): 52, 55, 128, 173, 216, 236, 286, 301, 325, 390, 479, 484, 514, 602, 639, 799, 818, 859, 890, 923, 963, 983, 989, 1006, 1090, 1101, 1132, 1156, 1165, 1176, 1192, 1218, 1283, 1294, 1336, 1361, 1382, 1462, 1465, 1482, 1510, 1540, 3070, 3120, 3133, 3164, 3173, 3173, 3190, 3220, 3237
Zero-point energy: 92.8 kcal/mol
Entropy at 298.15 K (vibrations below 60 cm^-1 counted as 60): 414.0 J/(mol K)
Rotational constants (GHz): 2.388, 0.845, 0.746

**NCN(Cc1ccccc1)c1ccc(B(O)O/C=N/O)nc1, C14H17BN4O3**

Harmonic vibrations (cm^-1): 19, 21, 31, 37, 50, 60, 76, 97, 107, 114, 168, 181, 198, 243, 254, 269, 287, 293, 330, 375, 379, 392, 410, 420, 430, 457, 464, 527, 549, 560, 626, 631, 641, 652, 665, 708, 724, 743, 765, 780, 795, 812, 850, 853, 862, 909, 916, 919, 972, 973, 987, 991, 1006, 1008, 1018, 1028, 1030, 1048, 1059, 1099, 1105, 1155, 1172, 1180, 1193, 1196, 1226, 1236, 1256, 1271, 1302, 1314, 1319, 1326, 1347, 1380, 1387, 1389, 1403, 1414, 1426, 1442, 1454, 1486, 1489, 1522, 1532, 1541, 1593, 1629, 1636, 1654, 1671, 1691, 2996, 3062, 3082, 3127, 3163, 3171, 3178, 3181, 3190, 3192, 3198, 3208, 3211, 3508, 3595, 3660, 3855
Zero-point energy: 195.5 kcal/mol
Entropy at 298.15 K (vibrations below 60 cm^-1 counted as 60): 630.3 J/(mol K)
Rotational constants (GHz): 0.520, 0.111, 0.097

**N#C[C@@H]1[C@@H](C(=O)CCl)S[C@@H]1C(=O)c1cnnc(C(F)(F)F)c1, C12H7ClF3N3O2S**

Harmonic vibrations (cm^-1): 14, 18, 30, 36, 42, 51, 80, 86, 114, 124, 139, 154, 159, 198, 210, 249, 272, 308, 317, 358, 375, 399, 420, 450, 473, 504, 510, 542, 559, 580, 591, 623, 677, 685, 729, 750, 775, 780, 786, 821, 842, 915, 933, 945, 959, 972, 1034, 1038, 1076, 1084, 1114, 1128, 1140, 1146, 1155, 1176, 1216, 1223, 1228, 1240, 1256, 1284, 1328, 1340, 1372, 1400, 1418, 1459, 1480, 1589, 1639, 1751, 1775, 2295, 3084, 3089, 3106, 3125, 3169, 3192, 3228
Zero-point energy: 114.3 kcal/mol
Entropy at 298.15 K (vibrations below 60 cm^-1 counted as 60): 631.1 J/(mol K)
Rotational constants (GHz): 0.491, 0.102, 0.096

**N#C[C@@H]1[C@@H](C(=O)CCl)S[C@H]1C(=O)c1cnnc(C(F)(F)F)c1, C12H7ClF3N3O2S**

Harmonic vibrations (cm^-1): 10, 18, 26, 34, 38, 43, 63, 92, 106, 122, 130, 148, 164, 185, 222, 253, 288, 303, 309, 365, 404, 413, 420, 457, 457, 489, 499, 522, 574, 591, 602, 608, 652, 685, 715, 733, 775, 780, 802, 824, 867, 915, 927, 946, 974, 986, 1037, 1048, 1069, 1084, 1103, 1137, 1140, 1162, 1170, 1179, 1197, 1211, 1222, 1234, 1250, 1285, 1308, 1338, 1351, 1412, 1418, 1450, 1481, 1590, 1640, 1757, 1775, 2295, 3088, 3094, 3095, 3106, 3165, 3185, 3226
Zero-point energy: 114.1 kcal/mol
Entropy at 298.15 K (vibrations below 60 cm^-1 counted as 60): 633.8 J/(mol K)
Rotational constants (GHz): 0.446, 0.104, 0.098

**CN(CC(F)F)c1snnc1C#C/N=N/c1ncno1, C9H7F2N7OS**

Harmonic vibrations (cm^-1): 18, 26, 28, 45, 66, 76, 101, 110, 142, 150, 169, 184, 211, 242, 270, 297, 314, 356, 366, 418, 423, 477, 491, 508, 531, 560, 562, 566, 572, 648, 672, 692, 760, 800, 846, 889, 925, 932, 961, 969, 979, 1019, 1077, 1124, 1130, 1145, 1154, 1160, 1190, 1229, 1273, 1293, 1315, 1334, 1347, 1366, 1401, 1407, 1446, 1449, 1468, 1477, 1492, 1510, 1511, 1568, 1601, 2203, 3014, 3057, 3108, 3132, 3148, 3170, 3276
Zero-point energy: 110.0 kcal/mol
Entropy at 298.15 K (vibrations below 60 cm^-1 counted as 60): 588.9 J/(mol K)
Rotational constants (GHz): 0.570, 0.149, 0.121